Enthalpies of isomers (calculated, isolated molecules, 298.15 K, ±0.009 eV)

C9H11NOSi

| isomer | enthalpy above the lowest of these (eV) |
| --- | --- |
| O=C1N[C@@H]([SiH3])[C@@H]1c1ccccc1 | 0.007 |
| O=C1N[C@@H]([SiH3])[C@H]1c1ccccc1 | 0.000 |

C6H9NO3

| isomer | enthalpy above the lowest of these (eV) |
| --- | --- |
| C/N=C(/CC(=O)O)C(C)=O | 0.156 |
| C/N=C(\CC(=O)O)C(C)=O | 0.000 |